Conformers, computed (gas phase, atoms numbered as in the SMILES, hydrogens last, machine-learned potential, ±0.4 kJ/mol):

C=C[C@@H](N)C(=O)NCCC:

| conformer | shape | ΔE (kJ/mol) |
| --- | --- | --- |
| 1 | C1-C2-C3-N4 -6°; C2-C3-N4-H15 -167°; C2-C3-C5-O6 75°; C3-C5-N7-C8 172°; C5-N7-C8-C9 -81° | 0.0 |
| 2 | C1-C2-C3-N4 -6°; C2-C3-N4-H15 -166°; C2-C3-C5-O6 77°; C3-C5-N7-C8 177°; C5-N7-C8-C9 86° | 1.7 |

CC(=O)O[C@@H]1CCCC[C@@H]1C(C)(C)C:

| conformer | shape | ΔE (kJ/mol) |
| --- | --- | --- |
| 1 | C1-C2-O4-C5 -179°; C2-O4-C5-C6 -85°; C9-C10-C11-C12 -45°; O4 on C5 axial; C11 on C10 equatorial | 0.0 |
| 2 | C1-C2-O4-C5 178°; C2-O4-C5-C6 -87°; C9-C10-C11-C12 -167°; O4 on C5 axial; C11 on C10 equatorial | 0.3 |
| 3 | C1-C2-O4-C5 -179°; C2-O4-C5-C6 -86°; C9-C10-C11-C12 49° | 21.6 |
| 4 | C1-C2-O4-C5 179°; C2-O4-C5-C6 -149°; C9-C10-C11-C12 -88°; O4 on C5 equatorial; C11 on C10 axial | 24.0 |
| 5 | C1-C2-O4-C5 180°; C2-O4-C5-C6 -84°; C9-C10-C11-C12 33°; O4 on C5 equatorial; C11 on C10 axial | 24.9 |

CC(=O)O[C@@H]1CCCC[C@H]1C(C)(C)C:

| conformer | shape | ΔE (kJ/mol) |
| --- | --- | --- |
| 1 | C1-C2-O4-C5 179°; C2-O4-C5-C6 -86°; C9-C10-C11-C12 81°; O4 on C5 equatorial; C11 on C10 equatorial | 0.0 |
| 2 | C1-C2-O4-C5 -178°; C2-O4-C5-C6 64°; C9-C10-C11-C12 -162°; O4 on C5 equatorial; C11 on C10 equatorial | 10.6 |
| 3 | C1-C2-O4-C5 179°; C2-O4-C5-C6 -82°; C9-C10-C11-C12 72° | 13.9 |
| 4 | C1-C2-O4-C5 -179°; C2-O4-C5-C6 -150°; C9-C10-C11-C12 -166° | 15.7 |

CP(C)CC[C@@H](N)Br:

| conformer | shape | ΔE (kJ/mol) |
| --- | --- | --- |
| 1 | C1-P2-C4-C5 -179°; P2-C4-C5-C6 -62°; C4-C5-C6-N7 174°; C5-C6-N7-H20 57° | 0.0 |
| 2 | C1-P2-C4-C5 173°; P2-C4-C5-C6 68°; C4-C5-C6-N7 -67°; C5-C6-N7-H20 56° | 0.4 |
| 3 | C1-P2-C4-C5 175°; P2-C4-C5-C6 -179°; C4-C5-C6-N7 173°; C5-C6-N7-H20 56° | 0.5 |
| 4 | C1-P2-C4-C5 41°; P2-C4-C5-C6 172°; C4-C5-C6-N7 170°; C5-C6-N7-H20 56° | 4.5 |
| 5 | C1-P2-C4-C5 59°; P2-C4-C5-C6 94°; C4-C5-C6-N7 68°; C5-C6-N7-H20 58° | 9.5 |